## Bonds broken and formed (calculated, isolated molecules, 298.15 K, bond dissociation enthalpies in kJ/mol, machine-learned potential, ±2 kJ/mol)

CC(=O)OC(C)(O)C#N + chloromethane, CCl → CCC(O)(C#N)OC(C)=O + hydrogen chloride, Cl: ΔH -33.0 kJ/mol
  broken: C-H in CC(=O)OC(C)(O)C#N 441.4, C-Cl in chloromethane, CCl 349.7
  formed: C-C in CCC(O)(C#N)OC(C)=O 393.0, H-Cl in hydrogen chloride, Cl 431.1